Reaction enthalpies from bond strengths (calculated, gas phase, 298.15 K, bond dissociation enthalpies in kcal/mol, ±0.6 kcal/mol)

CC(=O)OCC(=O)C=C(O)C#N + water (O) -> N#CC(O)=CC(=O)CO + acetic acid (CC(=O)O); broken C-O in CC(=O)OCC(=O)C=C(O)C#N 80.1, O-H in water (O) 118.6; formed C-O in N#CC(O)=CC(=O)CO 88.3, O-H in acetic acid (CC(=O)O) 109.3; ΔH 198.7 - 197.6 = 1.1 kcal/mol